Car of single atoms of Mg and O, Mg22O4, computed:

Start (Å):
Mg (-6.49, 0.01, 0.03); Mg (-4.58, -0.02, 0.05); Mg (-2.63, -0.03, -0.01); Mg (-0.86, 0.11, -0.03); Mg (1.14, 0.00, -0.11); Mg (2.97, 0.09, -0.03); Mg (4.91, -0.08, -0.01); Mg (6.52, 0.49, 0.02); Mg (6.35, 2.29, -0.01); Mg (4.73, 2.48, 0.02); Mg (2.96, 2.84, -0.12); Mg (2.19, 4.46, -0.08); Mg (0.74, 5.05, 0.07); Mg (-1.05, 5.16, -0.03); Mg (-2.69, 4.75, -0.05); Mg (-3.61, 3.07, 0.01); Mg (-5.18, 2.52, 0.01); Mg (-6.39, 1.90, 0.06); O (-2.10, -1.92, 0.01); O (-5.54, -1.94, -0.07); O (-4.70, -3.53, -0.16); O (-2.96, -3.51, -0.03); Mg (5.67, -1.88, -0.06); Mg (2.12, -1.83, 0.06); Mg (2.88, -3.52, -0.04); Mg (4.72, -3.48, -0.07)

Relaxed: Mg22O4
Energy released: 113.7 eV, ±2%

Heated to 2200 K, 1.5 ps at each temperature: Mg19O4 and 3 Mg


Cube of single atoms of H and N, H16N2:

Start (Å):
H 0.99 -0.12 0.05
H 1.95 0.05 -0.04
H 2.10 0.96 0.02
H 2.17 1.94 -0.02
H 1.29 2.21 -0.02
H 0.35 2.23 -0.07
H -0.03 1.55 -0.00
H -0.01 -0.04 1.55
H 1.51 0.02 2.09
H 2.19 0.41 2.08
H 2.15 1.27 2.16
H 1.95 2.19 2.17
H 0.91 2.10 2.08
H -0.05 2.06 2.08
H -0.12 1.07 2.16
N 2.14 -0.07 1.11
H 2.23 2.21 1.01
N 0.01 2.10 1.01

Relaxed: 2 H3N and 5 H2
Energy released: 2922 kJ/mol, ±2%

Relaxed positions (Å):
H 0.92 -0.53 -1.17
H 1.27 -0.65 -0.53
H 1.79 0.58 1.99
H 2.88 2.49 0.58
H 0.44 3.48 -1.88
H 1.09 3.35 -1.55
H 0.10 1.32 0.40
H -0.23 -1.19 1.77
H 2.29 -0.65 2.94
H 3.30 -0.01 1.84
H 2.05 3.45 3.75
H 1.71 3.04 3.24
H -0.73 1.61 1.76
H -0.09 2.85 0.92
H -0.95 -1.26 1.93
N 2.34 -0.28 2.00
H 3.48 2.65 0.18
N 0.08 1.90 1.23


House of single atoms of H, H16:

Start (Å):
H -1.99 -0.00 0.01
H -1.02 0.08 0.03
H -0.08 0.06 -0.01
H 0.73 -0.02 -0.06
H 1.87 -0.03 -0.09
H 2.04 0.66 0.01
H 2.02 1.60 0.07
H 2.00 2.48 -0.04
H 1.51 3.21 -0.01
H 0.74 3.90 0.02
H 0.13 4.68 0.01
H -0.66 4.08 -0.04
H -1.27 3.48 -0.07
H -1.82 2.80 -0.00
H -1.89 1.97 -0.02
H -1.99 0.94 -0.04

Relaxed: 8 H2
Energy released: 1164 kJ/mol, ±2%

Relaxed positions (Å):
H (-3.40, -2.05, 0.05); H (-2.83, -2.52, 0.04); H (0.09, -2.43, -0.09); H (0.82, -2.56, -0.14); H (4.16, -2.05, -0.13); H (4.37, -1.35, -0.04); H (4.43, 2.30, 0.23); H (4.11, 2.97, 0.20); H (2.65, 5.67, 0.18); H (2.54, 6.39, 0.02); H (-0.47, 6.97, -0.02); H (-1.21, 7.00, -0.04); H (-3.27, 5.03, -0.17); H (-3.47, 4.32, -0.15); H (-4.16, 1.48, -0.13); H (-4.07, 0.75, -0.05)


Ladder of single atoms of C and F, C9F8:

Start (Å):
C 0.02 -0.03 0.11
C -0.01 1.11 -0.01
C -0.06 2.41 0.04
C 0.14 3.72 0.06
C 0.00 4.97 -0.02
C 0.09 6.19 -0.04
C -0.07 7.36 0.05
F 2.69 -0.01 -0.01
F 2.54 1.21 0.03
F 2.52 2.54 -0.04
F 2.45 3.74 -0.05
F 2.47 4.93 -0.05
F 2.66 6.06 -0.05
F 2.53 7.33 -0.02
C 1.35 1.40 0.01
F 1.31 3.93 0.04
C 1.28 6.28 -0.02

Relaxed: C9F5, F2 and F
Energy released: 91.8 eV, ±2%

Relaxed positions (Å):
C -0.18 2.53 -1.83
C -0.09 2.00 -0.64
C 0.37 2.24 0.80
C 0.95 3.22 1.58
C 1.30 4.48 1.11
C 1.65 5.56 0.67
C 2.06 6.79 0.14
F 1.10 -2.76 -0.10
F -0.51 -0.12 0.73
F 3.97 2.68 -0.61
F 3.15 2.57 -1.76
F 1.92 8.44 -1.51
F 0.62 6.72 -1.67
F 3.00 7.47 0.79
C -0.15 1.09 0.43
F 1.20 2.92 2.86
C 1.55 7.31 -0.99


Table of single atoms of Cl and Na, Na18Cl4:

Start (Å):
Na (-5.44, -3.60, -0.13); Na (-2.74, -3.59, 0.01); Na (-0.29, -3.60, 0.01); Na (2.26, -3.61, 0.06); Na (4.84, -3.58, -0.02); Na (5.37, -1.62, 0.02); Na (5.38, 0.94, -0.07); Na (5.45, 3.64, -0.03); Na (2.78, 3.58, -0.01); Na (0.27, 3.58, -0.04); Na (-2.32, 3.64, 0.04); Na (-4.79, 3.57, -0.01); Na (-5.39, 1.55, 0.00); Na (-5.37, -1.06, 0.02); Cl (-5.34, -3.60, -2.78); Cl (-5.37, -3.67, -5.44); Na (-5.33, 3.39, -2.55); Na (-5.34, 3.57, -5.39); Cl (5.46, -3.61, -2.71); Cl (5.35, -3.59, -5.48); Na (5.41, 3.55, -2.68); Na (5.34, 3.66, -5.36)

Relaxed: Na18Cl4
Energy released: 23.0 eV, ±2%

Relaxed positions (Å):
Na -1.56 -3.65 -0.69
Na -1.41 -2.52 -3.89
Na -0.18 -1.37 1.88
Na 1.19 -4.84 -3.02
Na 2.14 -3.19 -0.18
Na 5.08 -3.49 -2.89
Na 3.81 0.01 -1.35
Na 1.49 1.98 1.03
Na 1.90 3.19 -2.22
Na 0.20 -0.30 -1.23
Na -0.21 4.87 -0.11
Na -3.10 5.48 1.49
Na -2.20 1.89 0.99
Na -3.66 -0.46 -1.45
Cl -3.50 -2.88 -2.31
Cl -4.53 1.68 -0.31
Na -3.53 3.73 -1.62
Na -0.86 5.16 -3.60
Cl 3.50 -5.02 -1.67
Cl 4.63 -1.12 -3.68
Na 1.96 -1.24 -4.03
Na -1.01 1.62 -3.70

Heated to 2200 K, 1.5 ps at each temperature: Na5Cl3, Na5, Na3Cl, Na2 and 3 Na


Table of single atoms of Si, Si22:

Start (Å):
Si -4.12 -2.82 -0.00
Si -2.15 -2.85 0.08
Si -0.24 -2.80 -0.07
Si 1.77 -2.73 0.12
Si 3.82 -2.78 0.09
Si 4.14 -1.26 -0.04
Si 4.19 0.84 -0.06
Si 4.14 2.81 -0.05
Si 2.30 2.76 -0.07
Si 0.24 2.95 0.09
Si -1.80 2.85 -0.05
Si -3.74 2.68 0.07
Si -4.11 1.22 0.00
Si -4.18 -0.83 -0.03
Si -4.15 -2.85 -2.17
Si -4.20 -2.66 -4.25
Si -4.18 2.78 -2.08
Si -4.24 2.84 -4.23
Si 4.17 -2.72 -2.06
Si 4.06 -2.88 -4.13
Si 4.20 2.89 -2.05
Si 4.23 2.83 -4.30

Relaxed: Si22
Energy released: 4365 kJ/mol, ±2%